Reaction energies (calculated, gas phase, 298.15 K, machine-learned potential, ±0.04 eV):

| reaction | type | ΔH (eV) |
| --- | --- | --- |
| N#Cc1ccc(NO)c(B(O)O)c1[N+](=O)[O-] + water, O = N#Cc1ccc(NO)c(B(O)O)c1 + nitric acid, O[N+](=O)[O-] | reverse of the nitration of the aromatic ring with nitric acid | 0.902 |
| N#Cc1cc(Cl)c(NO)c(B(O)O)c1 + hydrogen chloride, Cl = N#Cc1ccc(NO)c(B(O)O)c1 + chlorine, ClCl | reverse of the chlorination of the aromatic ring | 0.993 |
| Nc1cnc(Cc2ccccc2)c(Cl)n1 + hydrogen chloride, Cl = Nc1cnc(Cc2ccccc2)cn1 + chlorine, ClCl | reverse of the chlorination of the aromatic ring | 1.342 |
| Nc1cnc(Cc2cccc([N+](=O)[O-])c2)cn1 + water, O = Nc1cnc(Cc2ccccc2)cn1 + nitric acid, O[N+](=O)[O-] | reverse of the nitration of the aromatic ring with nitric acid | 1.353 |
| N#CCN + Nc1cccc(C(=O)O)c1 = N#CCNC(=O)c1cccc(N)c1 + water, O | reverse of the hydrolysis of the C(=O)-N bond | -0.120 |
| N#CCNC(=O)c1cc(N)cc(Cl)c1 + hydrogen chloride, Cl = N#CCNC(=O)c1cccc(N)c1 + chlorine, ClCl | reverse of the chlorination of the aromatic ring | 1.261 |
| CCc1cc2cc([N+](=O)[O-])c(S(C)(=O)=O)cc2o1 + water, O = CCc1cc2ccc(S(C)(=O)=O)cc2o1 + nitric acid, O[N+](=O)[O-] | reverse of the nitration of the aromatic ring with nitric acid | 0.999 |
| CC(Cl)c1cc2ccc(S(C)(=O)=O)cc2o1 + hydrogen chloride, Cl = CCc1cc2ccc(S(C)(=O)=O)cc2o1 + chlorine, ClCl | reverse of the chlorination of a saturated carbon | 1.202 |
| CS(=O)C(OC(=O)c1nsnc1Cl)[Si](C)(C)CC=NO + water, O = CSC(OC(=O)c1nsnc1Cl)[Si](C)(C)CC=NO + hydrogen peroxide, OO | reverse of the oxidation of the sulfur atom with hydrogen peroxide | 2.105 |
| CSC(Cl)(OC(=O)c1nsnc1Cl)[Si](C)(C)CC=NO + hydrogen chloride, Cl = CSC(OC(=O)c1nsnc1Cl)[Si](C)(C)CC=NO + chlorine, ClCl | reverse of the chlorination of a saturated carbon | 1.025 |
| CC(=O)N(C)Cc1sccc1[N+](=O)[O-] + water, O = CC(=O)N(C)Cc1cccs1 + nitric acid, O[N+](=O)[O-] | reverse of the nitration of the aromatic ring with nitric acid | 1.269 |
| acetic acid, CC(=O)O + CNCc1cccs1 = CC(=O)N(C)Cc1cccs1 + water, O | reverse of the hydrolysis of the C(=O)-N bond | -0.242 |
| hydrogen cyanide, C#N + Cc1cccc2cc(N(C)C)[nH]c12 = CN(C)c1cc2cccc(C#N)c2[nH]1 + methane, C | reverse of the exchange of groups with methane | -0.487 |
| CN(C)c1cc2ccc(Cl)c(C#N)c2[nH]1 + hydrogen chloride, Cl = CN(C)c1cc2cccc(C#N)c2[nH]1 + chlorine, ClCl | reverse of the chlorination of the aromatic ring | 1.196 |
| CC(C)(CCl)c1nnns1 + hydrogen chloride, Cl = CC(C)(C)c1nnns1 + chlorine, ClCl | reverse of the chlorination of a saturated carbon | 1.222 |
| ethane, CC + CC(C)c1nnns1 = CC(C)(C)c1nnns1 + methane, C | reverse of the exchange of groups with methane | -0.216 |